Enthalpies of homolysis, computed (gas phase, 298.15 K, some bonds left out, ±3 kJ/mol)

**C#CN(C(=O)c1cc(C=O)ns1)c1cc2nnccc2cn1**

| bond | radicals formed | enthalpy of homolysis (kJ/mol) |
| --- | --- | --- |
| C-N | [C]#C + O=Cc1cc(C(=O)[N]c2cc3nnccc3cn2)sn1 | 455 |
| C-N | C#C[N]c1cc2nnccc2cn1 + O=[C]c1cc(C=O)ns1 | 285 |
| C-C | C#CN([C]=O)c1cc2nnccc2cn1 + O=Cc1c[c]sn1 | 425 |
| C-C | C#CN(C(=O)c1c[c]ns1)c1cc2nnccc2cn1 + formyl radical ([CH]=O) | 404 |
| C-N | C#C[N]C(=O)c1cc(C=O)ns1 + [c]1cc2nnccc2cn1 | 360 |
| C-H | [C]#CN(C(=O)c1cc(C=O)ns1)c1cc2nnccc2cn1 + hydrogen atom ([H]) | 516 |
| C-H | C#CN(C(=O)c1[c]c(C=O)ns1)c1cc2nnccc2cn1 + hydrogen atom ([H]) | 484 |
| C-H | C#CN(C(=O)c1cc([C]=O)ns1)c1cc2nnccc2cn1 + hydrogen atom ([H]) | 389 |
| C-H | C#CN(C(=O)c1cc(C=O)ns1)c1[c]c2nnccc2cn1 + hydrogen atom ([H]) | 481 |
| C-H | C#CN(C(=O)c1cc(C=O)ns1)c1cc2nn[c]cc2cn1 + hydrogen atom ([H]) | 465 |
| C-H | C#CN(C(=O)c1cc(C=O)ns1)c1cc2nnc[c]c2cn1 + hydrogen atom ([H]) | 468 |
| C-H | C#CN(C(=O)c1cc(C=O)ns1)c1cc2nnccc2[c]n1 + hydrogen atom ([H]) | 448 |

**NC(=O)C1CCN(c2ccccc2)C1**

| bond | radicals formed | enthalpy of homolysis (kJ/mol) |
| --- | --- | --- |
| C-N | amino radical ([NH2]) + O=[C]C1CCN(c2ccccc2)C1 | 418 |
| C-C | N[C]=O + [CH]1CCN(c2ccccc2)C1 | 360 |
| C-N | NC(=O)C1CC[N]C1 + phenyl radical ([c]1ccccc1) | 403 |
| N-H | [NH]C(=O)C1CCN(c2ccccc2)C1 + hydrogen atom ([H]) | 474 |
| C-H | NC(=O)[C]1CCN(c2ccccc2)C1 + hydrogen atom ([H]) | 387 |
| C-H | NC(=O)C1[CH]CN(c2ccccc2)C1 + hydrogen atom ([H]) | 409 |
| C-H | NC(=O)C1C[CH]N(c2ccccc2)C1 + hydrogen atom ([H]) | 376 |
| C-H | NC(=O)C1CCN(c2[c]cccc2)C1 + hydrogen atom ([H]) | 471 |
| C-H | NC(=O)C1CCN(c2c[c]ccc2)C1 + hydrogen atom ([H]) | 470 |
| C-H | NC(=O)C1CCN(c2cc[c]cc2)C1 + hydrogen atom ([H]) | 476 |
| C-H | NC(=O)C1[CH]N(c2ccccc2)CC1 + hydrogen atom ([H]) | 373 |

**FC(F)(F)c1ccc(Cc2ccccc2)nn1**

| bond | radicals formed | enthalpy of homolysis (kJ/mol) |
| --- | --- | --- |
| C-F | fluorine atom ([F]) + F[C](F)c1ccc(Cc2ccccc2)nn1 | 498 |
| C-C | F[C](F)F + [c]1ccc(Cc2ccccc2)nn1 | 436 |
| C-C | FC(F)(F)c1cc[c]nn1 + benzyl radical ([CH2]c1ccccc1) | 380 |
| C-C | [CH2]c1ccc(C(F)(F)F)nn1 + phenyl radical ([c]1ccccc1) | 389 |
| C-H | FC(F)(F)c1[c]cc(Cc2ccccc2)nn1 + hydrogen atom ([H]) | 472 |
| C-H | FC(F)(F)c1c[c]c(Cc2ccccc2)nn1 + hydrogen atom ([H]) | 469 |
| C-H | FC(F)(F)c1ccc([CH]c2ccccc2)nn1 + hydrogen atom ([H]) | 354 |
| C-H | FC(F)(F)c1ccc(Cc2[c]cccc2)nn1 + hydrogen atom ([H]) | 471 |
| C-H | FC(F)(F)c1ccc(Cc2c[c]ccc2)nn1 + hydrogen atom ([H]) | 472 |
| C-H | FC(F)(F)c1ccc(Cc2cc[c]cc2)nn1 + hydrogen atom ([H]) | 473 |

**COC(=O)CC(N)CS**

| bond | radicals formed | enthalpy of homolysis (kJ/mol) |
| --- | --- | --- |
| C-O | methyl radical ([CH3]) + NC(CS)CC([O])=O | 373 |
| C-O | methoxy radical (C[O]) + NC(CS)C[C]=O | 424 |
| C-C | CO[C]=O + [CH2]C(N)CS | 399 |
| C-C | [CH2]C(=O)OC + N[CH]CS | 332 |
| C-N | COC(=O)C[CH]CS + amino radical ([NH2]) | 365 |
| C-C | COC(=O)C[CH]N + [CH2]S | 325 |
| C-S | [CH2]C(N)CC(=O)OC + sulfanyl radical ([SH]) | 319 |
| C-H | [CH2]OC(=O)CC(N)CS + hydrogen atom ([H]) | 417 |
| C-H | COC(=O)[CH]C(N)CS + hydrogen atom ([H]) | 403 |
| C-H | COC(=O)C[C](N)CS + hydrogen atom ([H]) | 375 |
| N-H | COC(=O)CC([NH])CS + hydrogen atom ([H]) | 426 |
| C-H | COC(=O)CC(N)[CH]S + hydrogen atom ([H]) | 400 |
| S-H | COC(=O)CC(N)C[S] + hydrogen atom ([H]) | 365 |

**O=C(CC1CCC1)NO**

| bond | radicals formed | enthalpy of homolysis (kJ/mol) |
| --- | --- | --- |
| C-C | [CH2]C(=O)NO + [CH]1CCC1 | 363 |
| C-N | O=[C]CC1CCC1 + [NH]O | 327 |
| N-O | [NH]C(=O)CC1CCC1 + hydroxyl radical ([OH]) | 294 |
| C-H | O=C([CH]C1CCC1)NO + hydrogen atom ([H]) | 389 |
| C-H | O=C(C[C]1CCC1)NO + hydrogen atom ([H]) | 413 |
| C-H | O=C(CC1[CH]CC1)NO + hydrogen atom ([H]) | 420 |
| C-H | O=C(CC1C[CH]C1)NO + hydrogen atom ([H]) | 419 |
| N-H | O=C(CC1CCC1)[N]O + hydrogen atom ([H]) | 355 |
| O-H | [O]NC(=O)CC1CCC1 + hydrogen atom ([H]) | 326 |

**C(#Cn1cnnc1)C1CCC2CCSCCC2C1**

| bond | radicals formed | enthalpy of homolysis (kJ/mol) |
| --- | --- | --- |
| C-N | [C]#CC1CCC2CCSCCC2C1 + C1=NN=C[N]1 | 483 |
| C-C | [C]#Cn1cnnc1 + [CH]1CCC2CCSCCC2C1 | 508 |
| C-H | C(#Cn1[c]nnc1)C1CCC2CCSCCC2C1 + hydrogen atom ([H]) | 504 |
| C-H | C(#Cn1cnnc1)[C]1CCC2CCSCCC2C1 + hydrogen atom ([H]) | 365 |
| C-H | C(#Cn1cnnc1)C1[CH]CC2CCSCCC2C1 + hydrogen atom ([H]) | 423 |
| C-H | C(#Cn1cnnc1)C1C[CH]C2CCSCCC2C1 + hydrogen atom ([H]) | 416 |
| C-H | C(#Cn1cnnc1)C1CC[C]2CCSCCC2C1 + hydrogen atom ([H]) | 399 |
| C-H | C(#Cn1cnnc1)C1CCC2[CH]CSCCC2C1 + hydrogen atom ([H]) | 404 |
| C-H | C(#Cn1cnnc1)C1CCC2C[CH]SCCC2C1 + hydrogen atom ([H]) | 374 |
| C-H | C(#Cn1cnnc1)C1CCC2CCS[CH]CC2C1 + hydrogen atom ([H]) | 374 |
| C-H | C(#Cn1cnnc1)C1CCC2CCSC[CH]C2C1 + hydrogen atom ([H]) | 397 |
| C-H | C(#Cn1cnnc1)C1CCC2CCSCC[C]2C1 + hydrogen atom ([H]) | 394 |
| C-H | C(#Cn1cnnc1)C1[CH]C2CCSCCC2CC1 + hydrogen atom ([H]) | 419 |